Bond lengths and angles of CC(=O)N/C=C(\O)CCC(=O)O, computed (gas phase, atoms numbered as in the SMILES, hydrogens last):

| bond | length (Å) |
| --- | --- |
| C1-C2 | 1.508 |
| C2=O3 | 1.218 |
| C2-N4 | 1.364 |
| N4-C5 | 1.396 |
| C5=C6 | 1.336 |
| C6-O7 | 1.369 |
| C6-C8 | 1.495 |
| C8-C9 | 1.530 |
| C9-C10 | 1.500 |
| C10=O11 | 1.210 |
| C10-O12 | 1.338 |

| angle | value (degrees) |
| --- | --- |
| C1-C2-O3 | 122.2 |
| C1-C2-N4 | 115.4 |
| O3-C2-N4 | 122.4 |
| C2-N4-C5 | 122.4 |
| N4-C5-C6 | 121.1 |
| C5-C6-O7 | 118.1 |
| C5-C6-C8 | 123.0 |
| O7-C6-C8 | 118.9 |
| C6-C8-C9 | 115.3 |
| C8-C9-C10 | 114.4 |
| C9-C10-O11 | 126.0 |
| C9-C10-O12 | 112.1 |
| O11-C10-O12 | 121.8 |